Geometry and vibrations (calculated, isolated molecules, Å, at the energy minimum):

CC(=O)CC(=O)SCc1ccccc1, C11H12O2S

26
CC(=O)CC(=O)SCc1ccccc1
C 3.3522 -0.3964 1.4684
C 2.1702 -1.0198 2.1543
O 1.7016 -0.5926 3.1824
C 1.5633 -2.2536 1.4868
C 0.7716 -1.8347 0.2634
O 1.2922 -1.4567 -0.7607
S -0.9693 -1.9316 0.5107
C -1.5436 -1.2519 -1.0727
C -1.6411 0.2448 -1.0627
C -2.7522 0.8739 -0.5008
C -2.8425 2.2596 -0.4786
C -1.8200 3.0325 -1.0203
C -0.7103 2.4123 -1.5820
C -0.6193 1.0241 -1.6024
H 3.5958 0.5486 1.9425
H 4.2029 -1.0755 1.5444
H 3.1430 -0.2609 0.4082
H 0.9283 -2.7564 2.2118
H 2.3556 -2.9179 1.1415
H -2.5157 -1.7126 -1.2398
H -0.8471 -1.6029 -1.8311
H -3.5494 0.2748 -0.0789
H -3.7094 2.7359 -0.0428
H -1.8901 4.1109 -1.0058
H 0.0861 3.0077 -2.0059
H 0.2471 0.5384 -2.0297

Vibrational wavenumbers, cm⁻¹: 12, 30, 31, 54, 80, 120, 138, 163, 202, 245, 312, 353, 393, 410, 472, 484, 516, 538, 571, 601, 628, 703, 710, 740, 786, 817, 825, 859, 873, 906, 935, 990, 998, 1007, 1019, 1050, 1050, 1082, 1099, 1171, 1178, 1185, 1201, 1232, 1259, 1279, 1290, 1333, 1365, 1399, 1456, 1465, 1478, 1483, 1490, 1533, 1634, 1653, 1721, 1780, 3045, 3068, 3074, 3119, 3136, 3144, 3169, 3169, 3183, 3192, 3200, 3209
Zero-point energy: 538.9 kJ/mol
Entropy at 298.15 K (vibrations below 60 cm^-1 counted as 60): 501.3 J/(mol K)
Rotational constants (GHz): 0.951, 0.368, 0.326

CC(=O)CCC(=O)SCOC(C)=O, C8H12O4S

25
CC(=O)CCC(=O)SCOC(C)=O
C 0.5041 -3.3853 2.0953
C -0.4185 -2.5523 1.2510
O -1.0871 -1.6542 1.7113
C -0.4841 -2.9031 -0.2240
C -0.9544 -1.7307 -1.0603
C 0.0673 -0.6156 -1.0459
O 1.1417 -0.7028 -0.5059
S -0.4791 0.8338 -1.9283
C 0.9402 1.8943 -1.6212
O 0.8205 2.6330 -0.4138
C -0.0427 3.6750 -0.4704
C -0.1606 4.3425 0.8635
O -0.6312 3.9833 -1.4726
H 0.3461 -4.4465 1.9032
H 0.3534 -3.1643 3.1469
H 1.5320 -3.1526 1.8139
H -1.1796 -3.7403 -0.3249
H 0.4917 -3.2567 -0.5555
H -1.1246 -2.0213 -2.0981
H -1.8923 -1.3322 -0.6735
H 1.8125 1.2623 -1.4979
H 1.0272 2.5639 -2.4711
H -0.6784 5.2877 0.7489
H -0.7271 3.6923 1.5281
H 0.8230 4.4898 1.3011

Vibrational wavenumbers, cm⁻¹: 5, 24, 41, 50, 56, 74, 94, 114, 140, 162, 233, 248, 305, 334, 377, 431, 462, 474, 496, 500, 604, 609, 663, 712, 748, 769, 837, 876, 946, 962, 980, 1010, 1025, 1039, 1072, 1073, 1093, 1192, 1219, 1254, 1260, 1311, 1355, 1373, 1388, 1410, 1410, 1448, 1454, 1459, 1474, 1481, 1486, 1487, 1751, 1779, 1807, 3042, 3047, 3062, 3067, 3102, 3106, 3113, 3115, 3145, 3165, 3184, 3184
Zero-point energy: 513.0 kJ/mol
Entropy at 298.15 K (vibrations below 60 cm^-1 counted as 60): 531.1 J/(mol K)
Rotational constants (GHz): 1.298, 0.332, 0.297

CC(=O)CCC(=O)SC[N+](=O)[O-], C6H9NO4S

21
CC(=O)CCC(=O)SC[N+](=O)[O-]
C -3.3705 1.0834 0.6126
C -2.2652 0.0819 0.4257
O -1.8254 -0.5775 1.3417
C -1.7075 -0.0576 -0.9757
C -0.4808 -0.9465 -1.0059
C 0.6548 -0.3333 -0.2266
O 0.7760 0.8446 -0.0179
S 1.8529 -1.5408 0.3274
C 3.0550 -0.4117 0.9738
N 4.0207 0.1198 -0.0622
O 5.0510 0.5882 0.3944
O 3.7084 0.0854 -1.2349
H -4.1413 0.9559 -0.1468
H -2.9578 2.0858 0.4916
H -3.7976 0.9855 1.6054
H -1.4770 0.9371 -1.3589
H -2.4928 -0.4659 -1.6156
H -0.6963 -1.9345 -0.6011
H -0.1217 -1.0782 -2.0287
H 3.6615 -0.8909 1.7329
H 2.5537 0.4693 1.3687

Vibrational wavenumbers, cm⁻¹: 18, 24, 39, 52, 58, 103, 113, 189, 236, 262, 287, 302, 417, 457, 462, 484, 514, 572, 602, 692, 711, 771, 834, 875, 906, 911, 937, 984, 1010, 1046, 1098, 1195, 1220, 1244, 1256, 1294, 1377, 1388, 1395, 1412, 1426, 1448, 1456, 1474, 1487, 1626, 1770, 1777, 3044, 3051, 3059, 3097, 3099, 3114, 3117, 3166, 3189
Zero-point energy: 407.6 kJ/mol
Entropy at 298.15 K (vibrations below 60 cm^-1 counted as 60): 492.0 J/(mol K)
Rotational constants (GHz): 2.051, 0.362, 0.357

CC(=O)CCSC(=O)CC#N, C7H9NO2S

20
CC(=O)CCSC(=O)CC#N
C -0.1152 2.1259 -2.2409
C 0.8887 1.2960 -1.4906
O 1.7325 0.6324 -2.0518
C 0.7964 1.3347 0.0222
C 1.6284 0.2564 0.6859
S 0.9759 -1.3959 0.3581
C -0.3346 -1.3980 1.5251
O -0.5668 -0.5128 2.3102
C -1.2135 -2.6477 1.4362
C -2.3726 -2.3703 0.5916
N -3.2762 -2.1313 -0.0884
H -1.0965 1.6576 -2.1496
H -0.1920 3.1224 -1.8069
H 0.1600 2.1886 -3.2887
H -0.2476 1.2724 0.3335
H 1.1480 2.3213 0.3409
H 1.6523 0.3849 1.7647
H 2.6406 0.2471 0.2901
H -1.5478 -2.8967 2.4414
H -0.6601 -3.4870 1.0173

Vibrational wavenumbers, cm⁻¹: 20, 36, 55, 59, 91, 124, 160, 164, 274, 295, 345, 359, 421, 431, 470, 509, 595, 608, 691, 744, 754, 848, 910, 930, 956, 981, 1029, 1074, 1085, 1185, 1208, 1235, 1246, 1314, 1324, 1384, 1407, 1442, 1460, 1464, 1474, 1486, 1740, 1776, 2301, 3030, 3044, 3075, 3086, 3095, 3115, 3136, 3156, 3166
Zero-point energy: 397.0 kJ/mol
Entropy at 298.15 K (vibrations below 60 cm^-1 counted as 60): 474.1 J/(mol K)
Rotational constants (GHz): 1.376, 0.580, 0.495

CC(=O)CCSC(=O)CC(C)=O, C8H12O3S

24
CC(=O)CCSC(=O)CC(C)=O
C 2.3151 1.9642 0.5477
C 1.7350 1.1424 1.6626
O 1.2451 1.6384 2.6538
C 1.7921 -0.3629 1.4814
C 0.6919 -1.0812 2.2396
S -0.9361 -0.6329 1.5946
C -0.8629 -1.5020 0.0631
O -0.0040 -2.3000 -0.2262
C -1.9501 -1.0993 -0.9021
C -1.4690 0.0373 -1.7985
C -2.4328 0.4729 -2.8681
O -0.3824 0.5467 -1.6534
H 3.3017 1.5901 0.2730
H 1.6726 1.8508 -0.3277
H 2.3721 3.0086 0.8374
H 2.7695 -0.6917 1.8499
H 1.7563 -0.6136 0.4220
H 0.6791 -0.7851 3.2855
H 0.7959 -2.1601 2.1596
H -2.8519 -0.7709 -0.3810
H -2.2092 -1.9563 -1.5248
H -2.6153 -0.3555 -3.5532
H -3.3906 0.7430 -2.4235
H -2.0223 1.3173 -3.4120

Vibrational wavenumbers, cm⁻¹: 24, 39, 46, 53, 75, 104, 112, 162, 172, 177, 265, 290, 324, 376, 420, 464, 480, 502, 528, 602, 613, 687, 728, 753, 838, 847, 868, 932, 976, 981, 1022, 1027, 1078, 1113, 1183, 1189, 1210, 1236, 1239, 1318, 1331, 1383, 1399, 1408, 1444, 1449, 1468, 1474, 1476, 1485, 1486, 1736, 1774, 1780, 3029, 3038, 3045, 3052, 3090, 3107, 3107, 3110, 3119, 3154, 3163, 3166
Zero-point energy: 498.4 kJ/mol
Entropy at 298.15 K (vibrations below 60 cm^-1 counted as 60): 506.8 J/(mol K)
Rotational constants (GHz): 1.152, 0.548, 0.446